# Proton affinities (calculated, isolated molecules, 298.15 K, ±1.9 kJ/mol)

## FC(F)(F)c1ncco1

| ion formed | atom | proton affinity (kJ/mol) |
| --- | --- | --- |
| FC(F)(F)c1[nH+]cco1 | N | 834.6 |

## O=S(=O)(CS)NCS

| ion formed | atom | proton affinity (kJ/mol) |
| --- | --- | --- |
| O=S(=[OH+])(CS)NCS | O | 793.8 |
| O=S(=O)(CS)NC[SH2+] | S | 792.0 |
| O=S(=O)(C[SH2+])NCS | S | 765.6 |

## CC(=O)OC1CCNC1

| ion formed | atom | proton affinity (kJ/mol) |
| --- | --- | --- |
| CC(=O)OC1CC[NH2+]C1 | N | 969.5 |

## CNc1cc(N)on1

| ion formed | atom | proton affinity (kJ/mol) |
| --- | --- | --- |
| CNc1cc(N)o[nH+]1 | N | 952.7 |
| CNc1cc([NH3+])on1 | N | 824.4 |

## CC(CN(C)C)C1CC1

| ion formed | atom | proton affinity (kJ/mol) |
| --- | --- | --- |
| CC(C[NH+](C)C)C1CC1 | N | 982.5 |

## C=C(C(C)=O)C1CO1

| ion formed | atom | proton affinity (kJ/mol) |
| --- | --- | --- |
| C=C(C(C)=[OH+])C1CO1 | O | 869.1 |

## FC(F)(F)CP

| ion formed | atom | proton affinity (kJ/mol) |
| --- | --- | --- |
| FC(F)(F)C[PH3+] | P | 801.0 |

## CC(=O)NC(C)N=O

| ion formed | atom | proton affinity (kJ/mol) |
| --- | --- | --- |
| CC(=[OH+])NC(C)N=O | O | 873.7 |